Computed positions (Å), a relaxed molecule. Atoms in the order of the SMILES, hydrogens last

## FC(F)CC(=S)Br

F1: at (0.073, -0.728, 2.169)
C2: at (-0.471, -0.270, 1.015)
F3: at (-1.354, -1.204, 0.585)
C4: at (0.635, -0.103, -0.006)
C5: at (0.123, 0.382, -1.331)
S6: at (0.117, -0.438, -2.702)
Br7: at (-0.568, 2.171, -1.214)
H8: at (-1.021, 0.643, 1.230)
H9: at (1.116, -1.069, -0.139)
H10: at (1.352, 0.615, 0.394)